Bond dissociation enthalpies, computed (gas phase, 298.15 K, some bonds left out, from a machine-learned potential, ±0.02 eV)

FN1CCOC(Cc2ccccc2)C1:

{"bond": "F-N", "radicals_formed": "[F] (fluorine atom) + c1ccc(CC2C[N]CCO2)cc1", "bond_dissociation_enthalpy_ev": 3.039}
{"bond": "C-C", "radicals_formed": "FN1C[CH]OCC1 + [CH2]c1ccccc1 (benzyl radical)", "bond_dissociation_enthalpy_ev": 3.305}
{"bond": "C-H", "radicals_formed": "FN1CCOC([CH]c2ccccc2)C1 + [H] (hydrogen atom)", "bond_dissociation_enthalpy_ev": 3.896}
{"bond": "C-H", "radicals_formed": "FN1CCO[C](Cc2ccccc2)C1 + [H] (hydrogen atom)", "bond_dissociation_enthalpy_ev": 4.113}
{"bond": "C-H", "radicals_formed": "FN1C[CH]OC(Cc2ccccc2)C1 + [H] (hydrogen atom)", "bond_dissociation_enthalpy_ev": 4.207}
{"bond": "C-C", "radicals_formed": "[CH2]C1CN(F)CCO1 + [c]1ccccc1 (phenyl radical)", "bond_dissociation_enthalpy_ev": 4.459}
{"bond": "C-H", "radicals_formed": "FN1CCOC(Cc2[c]cccc2)C1 + [H] (hydrogen atom)", "bond_dissociation_enthalpy_ev": 4.869}
{"bond": "C-H", "radicals_formed": "FN1CCOC(Cc2c[c]ccc2)C1 + [H] (hydrogen atom)", "bond_dissociation_enthalpy_ev": 4.875}
{"bond": "C-H", "radicals_formed": "FN1CCOC(Cc2cc[c]cc2)C1 + [H] (hydrogen atom)", "bond_dissociation_enthalpy_ev": 4.893}

FN1CCOC(S)C1:

{"bond": "F-N", "radicals_formed": "[F] (fluorine atom) + SC1C[N]CCO1", "bond_dissociation_enthalpy_ev": 3.060}
{"bond": "C-S", "radicals_formed": "FN1C[CH]OCC1 + [SH] (sulfanyl radical)", "bond_dissociation_enthalpy_ev": 3.136}
{"bond": "S-H", "radicals_formed": "FN1CCOC([S])C1 + [H] (hydrogen atom)", "bond_dissociation_enthalpy_ev": 3.786}
{"bond": "C-H", "radicals_formed": "FN1CCO[C](S)C1 + [H] (hydrogen atom)", "bond_dissociation_enthalpy_ev": 4.076}
{"bond": "C-H", "radicals_formed": "FN1C[CH]OC(S)C1 + [H] (hydrogen atom)", "bond_dissociation_enthalpy_ev": 4.224}

FN1CCOC(c2ccccc2)C1:

{"bond": "F-N", "radicals_formed": "[F] (fluorine atom) + c1ccc(C2C[N]CCO2)cc1", "bond_dissociation_enthalpy_ev": 3.080}
{"bond": "C-H", "radicals_formed": "FN1CCO[C](c2ccccc2)C1 + [H] (hydrogen atom)", "bond_dissociation_enthalpy_ev": 3.791}
{"bond": "C-H", "radicals_formed": "FN1C[CH]OC(c2ccccc2)C1 + [H] (hydrogen atom)", "bond_dissociation_enthalpy_ev": 4.227}
{"bond": "C-C", "radicals_formed": "FN1C[CH]OCC1 + [c]1ccccc1 (phenyl radical)", "bond_dissociation_enthalpy_ev": 4.395}
{"bond": "C-H", "radicals_formed": "FN1CCOC(c2[c]cccc2)C1 + [H] (hydrogen atom)", "bond_dissociation_enthalpy_ev": 4.883}
{"bond": "C-H", "radicals_formed": "FN1CCOC(c2c[c]ccc2)C1 + [H] (hydrogen atom)", "bond_dissociation_enthalpy_ev": 4.885}
{"bond": "C-H", "radicals_formed": "FN1CCOC(c2cc[c]cc2)C1 + [H] (hydrogen atom)", "bond_dissociation_enthalpy_ev": 4.897}

FN1CCOCC1:

{"bond": "F-N", "radicals_formed": "[F] (fluorine atom) + C1COCC[N]1", "bond_dissociation_enthalpy_ev": 3.097}
{"bond": "C-H", "radicals_formed": "FN1C[CH]OCC1 + [H] (hydrogen atom)", "bond_dissociation_enthalpy_ev": 4.220}